## Calculated bond dissociation enthalpy by substituent (gas phase, 298.15 K, from a machine-learned potential, ±0.02 eV)

{"substituent": "H", "molecule": "COC(=O)Cc1ccccc1", "product": "[CH2]C(=O)OC + [c]1ccccc1", "bond_dissociation_enthalpy_ev": 4.257}
{"substituent": "diazomethyl", "molecule": "COC(=O)Cc1cccc(C=[N+]=[N-])c1", "product": "[CH2]C(=O)OC + [N-]=[N+]=Cc1c[c]ccc1", "bond_dissociation_enthalpy_ev": 4.267}
{"substituent": "hydroperoxy", "molecule": "COC(=O)Cc1cccc(OO)c1", "product": "[CH2]C(=O)OC + OOc1c[c]ccc1", "bond_dissociation_enthalpy_ev": 4.267}
{"substituent": "4-methylphenyl", "molecule": "COC(=O)Cc1cccc(-c2ccc(C)cc2)c1", "product": "[CH2]C(=O)OC + Cc1ccc(-c2c[c]ccc2)cc1", "bond_dissociation_enthalpy_ev": 4.269}
{"substituent": "2-furyl", "molecule": "COC(=O)Cc1cccc(-c2ccco2)c1", "product": "[CH2]C(=O)OC + [c]1cccc(-c2ccco2)c1", "bond_dissociation_enthalpy_ev": 4.272}
{"substituent": "dimethoxyphosphoryl", "molecule": "COC(=O)Cc1cccc(P(=O)(OC)OC)c1", "product": "[CH2]C(=O)OC + COP(=O)(OC)c1c[c]ccc1", "bond_dissociation_enthalpy_ev": 4.274}
{"substituent": "phosphono", "molecule": "COC(=O)Cc1cccc(P(=O)(O)O)c1", "product": "[CH2]C(=O)OC + O=P(O)(O)c1c[c]ccc1", "bond_dissociation_enthalpy_ev": 4.276}
{"substituent": "methylperoxy", "molecule": "COOc1cccc(CC(=O)OC)c1", "product": "COOc1c[c]ccc1 + [CH2]C(=O)OC", "bond_dissociation_enthalpy_ev": 4.278}
{"substituent": "azidocarbonyl", "molecule": "COC(=O)Cc1cccc(C(=O)N=[N+]=[N-])c1", "product": "[CH2]C(=O)OC + [N-]=[N+]=NC(=O)c1c[c]ccc1", "bond_dissociation_enthalpy_ev": 4.283}
{"substituent": "nitrooxy", "molecule": "COC(=O)Cc1cccc(O[N+](=O)[O-])c1", "product": "[CH2]C(=O)OC + O=[N+]([O-])Oc1c[c]ccc1", "bond_dissociation_enthalpy_ev": 4.286}
{"substituent": "nitroamino", "molecule": "COC(=O)Cc1cccc(N[N+](=O)[O-])c1", "product": "[CH2]C(=O)OC + O=[N+]([O-])Nc1c[c]ccc1", "bond_dissociation_enthalpy_ev": 4.295}
{"substituent": "methylsulfonyloxy", "molecule": "COC(=O)Cc1cccc(OS(C)(=O)=O)c1", "product": "[CH2]C(=O)OC + CS(=O)(=O)Oc1c[c]ccc1", "bond_dissociation_enthalpy_ev": 4.335}

{"substituent": "fluoro", "molecule": "COC(CF)(CC(=O)O)OC", "product": "C[O] + CO[C](CF)CC(=O)O", "bond_dissociation_enthalpy_ev": 3.724}
{"substituent": "methoxymethyl", "molecule": "COCCC(CC(=O)O)(OC)OC", "product": "COCC[C](CC(=O)O)OC + C[O]", "bond_dissociation_enthalpy_ev": 3.766}
{"substituent": "4-pyridyl", "molecule": "COC(CC(=O)O)(Cc1ccncc1)OC", "product": "C[O] + CO[C](CC(=O)O)Cc1ccncc1", "bond_dissociation_enthalpy_ev": 3.829}
{"substituent": "carboxymethyl", "molecule": "COC(CCC(=O)O)(CC(=O)O)OC", "product": "C[O] + CO[C](CCC(=O)O)CC(=O)O", "bond_dissociation_enthalpy_ev": 3.839}
{"substituent": "H", "molecule": "COC(C)(CC(=O)O)OC", "product": "C[O] + CO[C](C)CC(=O)O", "bond_dissociation_enthalpy_ev": 3.862}
{"substituent": "methyl", "molecule": "CCC(CC(=O)O)(OC)OC", "product": "CC[C](CC(=O)O)OC + C[O]", "bond_dissociation_enthalpy_ev": 3.883}

{"substituent": "bromo", "molecule": "O=C(NC(Br)Br)c1ccccc1", "product": "O=[C]c1ccccc1 + [NH]C(Br)Br", "bond_dissociation_enthalpy_ev": 4.047}
{"substituent": "fluoro", "molecule": "O=C(NC(F)Br)c1ccccc1", "product": "O=[C]c1ccccc1 + [NH]C(F)Br", "bond_dissociation_enthalpy_ev": 4.067}
{"substituent": "methylthio", "molecule": "CSC(Br)NC(=O)c1ccccc1", "product": "CSC([NH])Br + O=[C]c1ccccc1", "bond_dissociation_enthalpy_ev": 4.089}
{"substituent": "acetoxy", "molecule": "CC(=O)OC(Br)NC(=O)c1ccccc1", "product": "CC(=O)OC([NH])Br + O=[C]c1ccccc1", "bond_dissociation_enthalpy_ev": 4.109}
{"substituent": "tert-butyl", "molecule": "CC(C)(C)C(Br)NC(=O)c1ccccc1", "product": "CC(C)(C)C([NH])Br + O=[C]c1ccccc1", "bond_dissociation_enthalpy_ev": 4.126}
{"substituent": "methyl", "molecule": "CC(Br)NC(=O)c1ccccc1", "product": "CC([NH])Br + O=[C]c1ccccc1", "bond_dissociation_enthalpy_ev": 4.137}
{"substituent": "ethyl", "molecule": "CCC(Br)NC(=O)c1ccccc1", "product": "CCC([NH])Br + O=[C]c1ccccc1", "bond_dissociation_enthalpy_ev": 4.137}
{"substituent": "isopropyl", "molecule": "CC(C)C(Br)NC(=O)c1ccccc1", "product": "CC(C)C([NH])Br + O=[C]c1ccccc1", "bond_dissociation_enthalpy_ev": 4.138}
{"substituent": "methylsulfonyl", "molecule": "CS(=O)(=O)C(Br)NC(=O)c1ccccc1", "product": "CS(=O)(=O)C([NH])Br + O=[C]c1ccccc1", "bond_dissociation_enthalpy_ev": 4.184}
{"substituent": "methoxycarbonyl", "molecule": "COC(=O)C(Br)NC(=O)c1ccccc1", "product": "COC(=O)C([NH])Br + O=[C]c1ccccc1", "bond_dissociation_enthalpy_ev": 4.202}
{"substituent": "carbamoyl", "molecule": "NC(=O)C(Br)NC(=O)c1ccccc1", "product": "[NH]C(Br)C(N)=O + O=[C]c1ccccc1", "bond_dissociation_enthalpy_ev": 4.209}
{"substituent": "formyl", "molecule": "O=CC(Br)NC(=O)c1ccccc1", "product": "[NH]C(Br)C=O + O=[C]c1ccccc1", "bond_dissociation_enthalpy_ev": 4.244}